Electron affinities of radicals (calculated, isolated molecules, 298.15 K, ±0.5 kcal/mol)

| radical | anion | electron affinity (kcal/mol) |
| --- | --- | --- |
| Cc1c[nH]c2cc([S])ccc12 | Cc1c[nH]c2cc([S-])ccc12 | 49.4 |
| [CH2]C(=O)C=CC(=C)CCl | C=C(C=CC([CH2-])=O)CCl | 52.6 |
| [CH2]C(=O)c1ccc(OP(=O)(OC)OC)o1 | [CH2-]C(=O)c1ccc(OP(=O)(OC)OC)o1 | 53.8 |
| CC1=C[N]c2cc(S)ccc21 | Cc1c[n-]c2cc(S)ccc12 | 56.8 |
| [CH2]S(=O)(=O)OC=CCc1ccccc1 | [CH2-]S(=O)(=O)OC=CCc1ccccc1 | 63.3 |